Enthalpies of homolysis, computed (isolated molecules, 298.15 K, ±0.5 kcal/mol)

**O=C1OCCC1CCO**

bond,radicals formed,enthalpy of homolysis (kcal/mol)
C-C,O=C1[CH]CCO1 + [CH2]CO,86.8
C-C,[CH2]C1CCOC1=O + [CH2]O,88.7
C-H,O=C1OCC[C]1CCO + [H] (hydrogen atom),90.5
C-H,O=C1OCCC1C[CH]O + [H] (hydrogen atom),92.4
C-O,[CH2]CC1CCOC1=O + [OH] (hydroxyl radical),95.6
C-H,O=C1O[CH]CC1CCO + [H] (hydrogen atom),97.6
C-H,O=C1OCCC1[CH]CO + [H] (hydrogen atom),98.9
C-H,O=C1OC[CH]C1CCO + [H] (hydrogen atom),99.3
O-H,[O]CCC1CCOC1=O + [H] (hydrogen atom),105.7

**CS(=O)(=O)c1cccc([N+](=O)[O-])n1**

bond,radicals formed,enthalpy of homolysis (kcal/mol)
C-N,CS(=O)(=O)c1ccc[c]n1 + O=[N+][O-],65.8
C-S,[CH3] (methyl radical) + O=[N+]([O-])c1cccc([S](=O)=O)n1,74.5
C-S,C[S](=O)=O + O=[N+]([O-])c1ccc[c]n1,76.3
C-H,[CH2]S(=O)(=O)c1cccc([N+](=O)[O-])n1 + [H] (hydrogen atom),104.9
C-H,CS(=O)(=O)c1c[c]cc([N+](=O)[O-])n1 + [H] (hydrogen atom),113.6
C-H,CS(=O)(=O)c1cc[c]c([N+](=O)[O-])n1 + [H] (hydrogen atom),116.1
C-H,CS(=O)(=O)c1[c]ccc([N+](=O)[O-])n1 + [H] (hydrogen atom),116.9

**CC(=O)N(C)c1nnns1**

bond,radicals formed,enthalpy of homolysis (kcal/mol)
C-N,CC(=O)[N]c1nnns1 + [CH3] (methyl radical),87.8
C-N,C[C]=O (acetyl radical) + C[N]c1nnns1,88.1
C-C,[CH3] (methyl radical) + CN([C]=O)c1nnns1,90.8
C-H,[CH2]N(C(C)=O)c1nnns1 + [H] (hydrogen atom),96.0
C-H,[CH2]C(=O)N(C)c1nnns1 + [H] (hydrogen atom),98.3
C-N,C[N]C(C)=O + [c]1nnns1,113.3

**C=CC(=O)Cc1ccc(Cl)cc1**

bond,radicals formed,enthalpy of homolysis (kcal/mol)
C-C,C=C[C]=O + [CH2]c1ccc(Cl)cc1,70.6
C-H,C=CC(=O)[CH]c1ccc(Cl)cc1 + [H] (hydrogen atom),82.6
C-C,[CH]=C (vinyl radical) + O=[C]Cc1ccc(Cl)cc1,95.5
C-Cl,C=CC(=O)Cc1cc[c]cc1 + [Cl] (chlorine atom),97.1
C-C,[CH2]C(=O)C=C + Clc1cc[c]cc1,97.5
C-H,C=[C]C(=O)Cc1ccc(Cl)cc1 + [H] (hydrogen atom),107.9
C-H,[CH]=CC(=O)Cc1ccc(Cl)cc1 + [H] (hydrogen atom),110.2
C-H,C=CC(=O)Cc1[c]cc(Cl)cc1 + [H] (hydrogen atom),112.9
C-H,C=CC(=O)Cc1c[c]c(Cl)cc1 + [H] (hydrogen atom),114.5

**CNC(=O)C[Si](C)(C)C**

bond,radicals formed,enthalpy of homolysis (kcal/mol)
C-C,CN[C]=O + [CH2][Si](C)(C)C,88.3
C-Si,[CH2]C(=O)NC + C[Si](C)C,90.2
C-Si,CNC(=O)C[Si](C)C + [CH3] (methyl radical),92.9
C-H,[CH2]NC(=O)C[Si](C)(C)C + [H] (hydrogen atom),93.5
C-N,[CH3] (methyl radical) + C[Si](C)(C)CC([NH])=O,93.6
C-N,C[NH] + C[Si](C)(C)C[C]=O,95.5
C-H,CNC(=O)[CH][Si](C)(C)C + [H] (hydrogen atom),96.1
C-H,[CH2][Si](C)(C)CC(=O)NC + [H] (hydrogen atom),101.4
N-H,C[N]C(=O)C[Si](C)(C)C + [H] (hydrogen atom),106.2

**CCCSCOC(C)=O**

bond,radicals formed,enthalpy of homolysis (kcal/mol)
C-S,CCC[S] + [CH2]OC(C)=O,73.0
C-S,[CH2]CC + CC(=O)OC[S],74.2
C-O,[CH2]SCCC + CC([O])=O,81.0
C-C,[CH2]C (ethyl radical) + [CH2]SCOC(C)=O,83.0
C-C,[CH3] (methyl radical) + [CH2]CSCOC(C)=O,89.9
C-C,CCCSCO[C]=O + [CH3] (methyl radical),94.4
C-H,CCCS[CH]OC(C)=O + [H] (hydrogen atom),94.6
C-H,CC[CH]SCOC(C)=O + [H] (hydrogen atom),95.0
C-O,CCCSC[O] + C[C]=O (acetyl radical),97.3
C-H,C[CH]CSCOC(C)=O + [H] (hydrogen atom),98.4
C-H,[CH2]C(=O)OCSCCC + [H] (hydrogen atom),98.5
C-H,[CH2]CCSCOC(C)=O + [H] (hydrogen atom),101.7